Computed reaction energies (isolated molecules, 298.15 K, from a machine-learned potential, ±0.03 eV)

reaction: type; heat of reaction (eV)
C=CC(=C)C=C[SiH3] + hydrogen ([H][H]) → C=C(C=C[SiH3])CC: hydrogenation of the C=C bond; -1.292
C=CC(=C)C=C[SiH3] + water (O) → C=CC(C=C[SiH3])CO: addition of water to the C=C bond; -0.146
C#CC1CCCC(C(C)(C)C)C1 + methane (C) → C#CC1CCCC(C)C1 + isobutane (CC(C)C): exchange of groups with methane; 0.079
C#CC1CCCC(C(C)(C)C)C1 + chlorine (ClCl) → C#CC1CCCC(Cl)(C(C)(C)C)C1 + hydrogen chloride (Cl): chlorination of a saturated carbon; -1.383
CC(=O)Nc1cocc1CN + methane (C) → CC(=O)Nc1cocc1C + methylamine (CN): exchange of groups with methane; 0.324
CC(=O)Nc1cocc1CN + chlorine (ClCl) → CC(=O)Nc1cocc1C(N)Cl + hydrogen chloride (Cl): chlorination of a saturated carbon; -1.445
N#CCCc1cccc(CN)c1 + methane (C) → hydrogen cyanide (C#N) + CCCc1cccc(CN)c1: exchange of groups with methane; 0.452
N#CCCc1cccc(CN)c1 + chlorine (ClCl) → N#CCCc1cc(Cl)cc(CN)c1 + hydrogen chloride (Cl): chlorination of the aromatic ring; -1.280
COCCC(=O)C=C(O)c1ccc(C)cc1 + hydrogen ([H][H]) → COCCC(=O)CC(O)c1ccc(C)cc1: hydrogenation of the C=C bond; -0.497
COCCC(=O)C=C(O)c1ccc(C)cc1 + hydrogen cyanide (C#N) → COCCC(O)(C#N)C=C(O)c1ccc(C)cc1: addition of hydrogen cyanide to the carbonyl group; -0.054
C#CC1CC(Cc2ccccc2)CCC1C#N + methane (C) → C#CC1CC(C)CCC1C#N + toluene (Cc1ccccc1): exchange of groups with methane; 0.164
C#CC1CC(Cc2ccccc2)CCC1C#N + hydrogen ([H][H]) → C=CC1CC(Cc2ccccc2)CCC1C#N: hydrogenation of the C#C bond to C=C; -1.780